Binding of pairs of molecules (computed, gas phase, best geometry found, against the relaxed molecules far apart, ±0.004 eV):

{"pair": "[Br-] with F", "interaction_energy_ev": -0.868, "closest_contact": "Br···H 2.12 Å"}
{"pair": "C/C=C/[S@@](C)=O with Cc1ccccc1", "interaction_energy_ev": -0.230, "closest_contact": "O···H 2.41 Å"}
{"pair": "CC([SiH3])=C=O with CC(N)=O", "interaction_energy_ev": -0.292, "closest_contact": "O···H 2.39 Å"}
{"pair": "FCS with CS", "interaction_energy_ev": -0.196, "closest_contact": "F···H 2.63 Å"}